Isomers of C11H13Cl2NO (computed, isolated molecules, 298.15 K, from a machine-learned potential, ±1 kJ/mol):

isomer	relative enthalpy (kJ/mol)
CO/C(Cc1ccc(Cl)cc1)=N/CCCl	0
CO/C(Cc1ccc(Cl)cc1)=N\CCCl	17